# Geometry (calculated, gas phase, Å, at the energy minimum)

## N#C[C@H](C[N+](=O)[O-])c1ccccc1, C9H8N2O2

21
C9H8N2O2
N 0.45 -3.06 -1.98
C 0.70 -2.06 -1.44
C 1.03 -0.83 -0.72
C 1.74 -1.23 0.58
N 2.23 -0.01 1.28
O 2.86 0.80 0.62
O 1.98 0.09 2.47
C -0.20 0.01 -0.45
C -0.12 1.40 -0.52
C -1.22 2.18 -0.22
C -2.42 1.58 0.15
C -2.51 0.20 0.22
C -1.41 -0.59 -0.08
H 1.73 -0.26 -1.33
H 2.63 -1.83 0.37
H 1.08 -1.74 1.26
H 0.82 1.86 -0.80
H -1.15 3.26 -0.27
H -3.28 2.19 0.38
H -3.44 -0.28 0.50
H -1.49 -1.67 -0.04

Rotational constants (GHz): 0.971, 0.724, 0.498

## N#C[C@H](C[N+](=O)[O-])c1ccco1, C7H6N2O3

18
C7H6N2O3
N -1.52 2.99 1.00
C -1.11 2.10 0.39
C -0.63 0.95 -0.39
C -1.80 -0.03 -0.57
N -1.39 -1.12 -1.51
O -1.65 -2.26 -1.18
O -0.86 -0.77 -2.55
C 0.55 0.30 0.24
C 1.80 0.02 -0.21
C 2.46 -0.65 0.86
C 1.57 -0.72 1.88
O 0.39 -0.15 1.51
H -0.33 1.31 -1.38
H -2.07 -0.51 0.37
H -2.66 0.46 -1.02
H 2.19 0.26 -1.19
H 3.47 -1.03 0.88
H 1.60 -1.13 2.87

Rotational constants (GHz): 1.106, 0.879, 0.598

## N#C[C@H](Cc1ccc(C(F)(F)F)cc1)C(N)=O, C11H9F3N2O

26
C11H9F3N2O
N -2.19 0.86 2.68
C -2.38 0.33 1.67
C -2.61 -0.31 0.37
C -1.60 -1.45 0.12
C -0.18 -0.97 0.04
C 0.37 -0.61 -1.19
C 1.67 -0.12 -1.27
C 2.43 0.01 -0.11
C 3.85 0.48 -0.20
F 4.04 1.29 -1.24
F 4.22 1.14 0.90
F 4.70 -0.55 -0.34
C 1.89 -0.35 1.12
C 0.59 -0.84 1.19
C -2.57 0.68 -0.80
N -2.35 1.98 -0.50
O -2.73 0.26 -1.93
H -3.61 -0.73 0.38
H -1.71 -2.19 0.92
H -1.90 -1.92 -0.82
H -0.23 -0.70 -2.09
H 2.09 0.16 -2.23
H 2.49 -0.25 2.02
H 0.18 -1.11 2.15
H -2.29 2.63 -1.26
H -2.17 2.28 0.43

Rotational constants (GHz): 0.925, 0.243, 0.228

## N#C[C@H](Cc1ccc(Cl)cc1)C1CCC1, C13H14ClN

29
C13H14ClN
N -4.03 -0.10 -0.35
C -2.91 -0.10 -0.03
C -1.49 -0.10 0.34
C -0.94 1.33 0.22
C 0.47 1.43 0.74
C 1.55 1.52 -0.12
C 2.86 1.58 0.36
C 3.07 1.56 1.73
Cl 4.68 1.63 2.35
C 2.00 1.47 2.62
C 0.71 1.41 2.12
C -0.72 -1.09 -0.52
C -0.78 -0.96 -2.06
C -0.76 -2.50 -2.15
C -1.22 -2.54 -0.67
H -1.43 -0.42 1.38
H -0.97 1.63 -0.83
H -1.59 2.01 0.77
H 1.39 1.54 -1.19
H 3.70 1.66 -0.31
H 2.19 1.46 3.68
H -0.12 1.35 2.81
H 0.32 -1.09 -0.19
H -1.74 -0.56 -2.38
H 0.02 -0.41 -2.56
H -1.39 -2.97 -2.89
H 0.26 -2.88 -2.25
H -0.79 -3.30 -0.02
H -2.31 -2.59 -0.61

Rotational constants (GHz): 1.127, 0.245, 0.221

## N#C[C@H](Cc1ccc(Cl)cc1)c1ccco1, C13H10ClNO

26
C13H10ClNO
N -0.41 2.68 2.12
C -0.85 1.65 1.83
C -1.38 0.33 1.47
C -0.31 -0.77 1.70
C 0.89 -0.61 0.81
C 0.91 -1.17 -0.46
C 1.99 -0.99 -1.31
C 3.07 -0.23 -0.87
Cl 4.43 -0.01 -1.92
C 3.08 0.34 0.39
C 1.99 0.15 1.23
C -1.86 0.35 0.05
C -1.76 1.24 -0.96
C -2.37 0.61 -2.10
C -2.79 -0.60 -1.67
O -2.49 -0.78 -0.36
H -2.22 0.13 2.13
H -0.02 -0.74 2.75
H -0.80 -1.72 1.51
H 0.06 -1.75 -0.80
H 2.01 -1.43 -2.30
H 3.93 0.92 0.71
H 1.99 0.60 2.21
H -1.30 2.21 -0.91
H -2.48 1.01 -3.09
H -3.30 -1.42 -2.15

Rotational constants (GHz): 0.758, 0.311, 0.262

## N#C[C@H](Cc1ccc(F)cc1)C(=O)O, C10H8FNO2

22
C10H8FNO2
N -0.41 1.81 -2.74
C 0.27 0.97 -2.33
C 1.06 -0.15 -1.83
C 0.18 -1.19 -1.11
C -0.51 -0.65 0.12
C 0.07 -0.81 1.38
C -0.55 -0.28 2.51
C -1.74 0.40 2.36
F -2.34 0.90 3.45
C -2.34 0.57 1.13
C -1.72 0.04 0.01
C 2.22 0.27 -0.93
O 2.84 -0.51 -0.26
O 2.49 1.57 -1.01
H 1.52 -0.63 -2.69
H -0.56 -1.55 -1.83
H 0.82 -2.03 -0.84
H 1.00 -1.34 1.48
H -0.12 -0.40 3.49
H -3.28 1.11 1.05
H -2.17 0.17 -0.97
H 3.25 1.74 -0.43

Rotational constants (GHz): 1.159, 0.449, 0.392